Bond strengths, computed (gas phase, 298.15 K, some bonds left out, from a machine-learned potential, ±1.9 kJ/mol)

COC1CC1B(O)O

| bond | radicals formed | bond dissociation enthalpy (kJ/mol) |
| --- | --- | --- |
| B-O | COC1CC1[B]O + [OH] (hydroxyl radical) | 628.9 |
| C-B | COC1[CH]C1 + O[B]O | 490.1 |
| O-H | COC1CC1B([O])O + [H] (hydrogen atom) | 484.6 |
| C-H | COC1[CH]C1B(O)O + [H] (hydrogen atom) | 453.4 |
| C-H | COC1C[C]1B(O)O + [H] (hydrogen atom) | 442.6 |
| C-H | CO[C]1CC1B(O)O + [H] (hydrogen atom) | 434.7 |
| C-H | [CH2]OC1CC1B(O)O + [H] (hydrogen atom) | 408.6 |
| C-O | C[O] (methoxy radical) + OB(O)C1[CH]C1 | 404.1 |

COC1CC1C(N)=O

| bond | radicals formed | bond dissociation enthalpy (kJ/mol) |
| --- | --- | --- |
| N-H | COC1CC1C([NH])=O + [H] (hydrogen atom) | 467.8 |
| C-H | COC1[CH]C1C(N)=O + [H] (hydrogen atom) | 458.8 |
| C-H | COC1C[C]1C(N)=O + [H] (hydrogen atom) | 451.4 |
| C-H | CO[C]1CC1C(N)=O + [H] (hydrogen atom) | 437.3 |
| C-C | COC1[CH]C1 + N[C]=O | 414.6 |
| C-N | COC1CC1[C]=O + [NH2] (amino radical) | 412.6 |
| C-H | [CH2]OC1CC1C(N)=O + [H] (hydrogen atom) | 405.7 |
| C-O | C[O] (methoxy radical) + NC(=O)C1[CH]C1 | 397.9 |

COC1CC1C=NO

| bond | radicals formed | bond dissociation enthalpy (kJ/mol) |
| --- | --- | --- |
| C-H | COC1[CH]C1C=NO + [H] (hydrogen atom) | 454.6 |
| C-C | COC1[CH]C1 + [CH]=NO | 448.3 |
| C-H | CO[C]1CC1C=NO + [H] (hydrogen atom) | 428.1 |
| C-H | COC1C[C]1C=NO + [H] (hydrogen atom) | 409.6 |
| C-H | [CH2]OC1CC1C=NO + [H] (hydrogen atom) | 407.1 |
| C-O | C[O] (methoxy radical) + ON=CC1[CH]C1 | 395.1 |
| O-H | COC1CC1C=N[O] + [H] (hydrogen atom) | 353.7 |
| N-O | COC1CC1C=[N] + [OH] (hydroxyl radical) | 259.3 |

COC1CC1S(C)(=O)=O

| bond | radicals formed | bond dissociation enthalpy (kJ/mol) |
| --- | --- | --- |
| C-H | COC1[CH]C1S(C)(=O)=O + [H] (hydrogen atom) | 462.9 |
| C-H | COC1C[C]1S(C)(=O)=O + [H] (hydrogen atom) | 461.1 |
| C-H | [CH2]S(=O)(=O)C1CC1OC + [H] (hydrogen atom) | 437.0 |
| C-H | CO[C]1CC1S(C)(=O)=O + [H] (hydrogen atom) | 434.8 |
| C-H | [CH2]OC1CC1S(C)(=O)=O + [H] (hydrogen atom) | 408.9 |
| C-O | C[O] (methoxy radical) + CS(=O)(=O)C1[CH]C1 | 399.1 |
| C-S | COC1[CH]C1 + C[S](=O)=O | 345.3 |
| C-O | [CH3] (methyl radical) + CS(=O)(=O)C1CC1[O] | 314.0 |
| C-S | COC1CC1[S](=O)=O + [CH3] (methyl radical) | 303.9 |